Reaction enthalpies from bond strengths (calculated, gas phase, 298.15 K, bond dissociation enthalpies in kJ/mol, machine-learned potential, ±2 kJ/mol)

O=CC1(O)CCCCO1 + [H][H] (hydrogen) -> C=O (formaldehyde) + OC1CCCCO1; broken C-C in O=CC1(O)CCCCO1 330.9, H-H in [H][H] (hydrogen) 435.4; formed C-H in C=O (formaldehyde) 368.5, C-H in OC1CCCCO1 393.8; ΔH 766.3 - 762.3 = 4.0 kJ/mol

O=CC1(O)CCOC1 + Cl (hydrogen chloride) -> O=CC1(O)COCC1Cl + [H][H] (hydrogen); broken C-H in O=CC1(O)CCOC1 414.3, Cl-H in Cl (hydrogen chloride) 431.1; formed C-Cl in O=CC1(O)COCC1Cl 340.7, H-H in [H][H] (hydrogen) 435.4; ΔH 845.4 - 776.1 = 69.3 kJ/mol